Bonds broken and formed, calculated (gas phase, 298.15 K, bond dissociation enthalpies in kJ/mol, ±1.9 kJ/mol)

C=CC(C)=C=O + Br -> C=CBr + CC=C=O: ΔH 47.0 kJ/mol
  broken: C-C in C=CC(C)=C=O 437.5, Br-H in Br 364.7
  formed: C-Br in C=CBr 333.9, C-H in CC=C=O 421.3

CC(=O)Nc1ccnc(C2CC2)c1 + CCl -> C + O=C(CCl)Nc1ccnc(C2CC2)c1: ΔH -11.1 kJ/mol
  broken: H-C in CC(=O)Nc1ccnc(C2CC2)c1 409.8, C-Cl in CCl 349.7
  formed: H-C in C 438.0, C-Cl in O=C(CCl)Nc1ccnc(C2CC2)c1 332.6

N#CCOC(=O)CF + [H][H] -> N#CCO + O=CCF: ΔH 23.1 kJ/mol
  broken: O-C in N#CCOC(=O)CF 413.3, H-H in [H][H] 435.4
  formed: O-H in N#CCO 449.0, C-H in O=CCF 376.6

O=C(O)C1CO1 + S -> O=C(S)C1CO1 + O: ΔH 20.7 kJ/mol
  broken: C-O in O=C(O)C1CO1 456.3, S-H in S 380.5
  formed: C-S in O=C(S)C1CO1 319.7, O-H in O 496.4